Calculated isomers (gas phase, 298.15 K)

**C9H8ClN (±0.2 kcal/mol)**

{"isomer": "Cl/N=C\\C=C/c1ccccc1", "enthalpy_above_the_lowest_of_these_kcal_per_mol": 3.6}
{"isomer": "Cl/N=C/C=C\\c1ccccc1", "enthalpy_above_the_lowest_of_these_kcal_per_mol": 2.8}
{"isomer": "Cl/N=C\\C=C\\c1ccccc1", "enthalpy_above_the_lowest_of_these_kcal_per_mol": 0.6}
{"isomer": "Cl/N=C/C=C/c1ccccc1", "enthalpy_above_the_lowest_of_these_kcal_per_mol": 0.0}

**C9H17O4P (±0.2 kcal/mol)**

{"isomer": "CO[C@H]1C[C@@H](P(C)C)CO[C@H]1C(=O)O", "enthalpy_above_the_lowest_of_these_kcal_per_mol": 2.3}
{"isomer": "CO[C@H]1C[C@H](P(C)C)CO[C@@H]1C(=O)O", "enthalpy_above_the_lowest_of_these_kcal_per_mol": 1.9}
{"isomer": "CO[C@H]1C[C@@H](P(C)C)CO[C@@H]1C(=O)O", "enthalpy_above_the_lowest_of_these_kcal_per_mol": 1.4}
{"isomer": "CO[C@H]1C[C@H](P(C)C)CO[C@H]1C(=O)O", "enthalpy_above_the_lowest_of_these_kcal_per_mol": 0.0}

**C17H12O2 (±0.8 kcal/mol)**

{"isomer": "O=C(Oc1ccccc1)c1cccc2ccccc12", "enthalpy_above_the_lowest_of_these_kcal_per_mol": 2.8}
{"isomer": "O=C(Oc1ccc2ccccc2c1)c1ccccc1", "enthalpy_above_the_lowest_of_these_kcal_per_mol": 0.0}

**C7H13NO (±0.4 kcal/mol)**

{"isomer": "COCC#CCN(C)C", "enthalpy_above_the_lowest_of_these_kcal_per_mol": 40.7}
{"isomer": "C=COC/C=C/N(C)C", "enthalpy_above_the_lowest_of_these_kcal_per_mol": 18.5}
{"isomer": "N[C@H](CC=O)CC1CC1", "enthalpy_above_the_lowest_of_these_kcal_per_mol": 0.0}